Calculated electron affinities of radicals (isolated molecules, 298.15 K, from a machine-learned potential, ±0.02 eV):

radical	anion	electron affinity (eV)
COC(=O)[C]1CCCC1C1CC1	COC(=O)[C-]1CCCC1C1CC1	1.389
CC(=O)NCC=C[NH]	CC(=O)NCC=C[NH-]	1.626
[CH2]C(=O)NCC=CN	[CH2-]C(=O)NCC=CN	1.740
CC(=O)N[CH]C(=O)N(C)CO	CC(=O)N[CH-]C(=O)N(C)CO	1.841
O=C1CCC[C]1c1cccs1	O=C1CCC[C-]1c1cccs1	1.918
O=C1[CH]CCC1c1cccs1	O=C1[CH-]CCC1c1cccs1	1.955
CC1C[C](Br)C(=O)O1	CC1C[C-](Br)C(=O)O1	2.042
[CH2]C(=O)NCC(=O)N(C)CO	[CH2-]C(=O)NCC(=O)N(C)CO	2.219
[CH2]C(=O)Oc1cccc2ccc(C(C)C)cc12	[CH2-]C(=O)Oc1cccc2ccc(C(C)C)cc12	2.290
N#CC([NH])(CBr)c1ccccc1	N#CC([NH-])(CBr)c1ccccc1	2.444
CC(=O)[N]CC=CN	CC(=O)[N-]CC=CN	2.719
CC(=O)NCC(=O)N(C)C[O]	CC(=O)NCC(=O)N(C)C[O-]	2.904
CC(=O)[N]CC(=O)N(C)CO	CC(=O)[N-]CC(=O)N(C)CO	3.475